Computed electron affinities of radicals (isolated molecules, 298.15 K, ±2 kJ/mol)

radical: anion | electron affinity (kJ/mol)
C#CCOC(=O)[N]CC: C#CCOC(=O)[N-]CC | 271
[C]#CCOC(=O)NCC: [C-]#CCOC(=O)NCC | 341